Distorted molecules: computed positions (Å) and forces (eV/Å, ±0.009); atoms in the order of the SMILES, hydrogens last

## CN(C)CNC(=O)[C@H](N)c1cccs1

Energy above the relaxed shape: 8.995 eV

atom x y z Fx Fy Fz
C1 1.029 0.333 -2.169 -10.750 -4.531 -5.501
N2 0.705 -1.289 -2.122 5.123 6.709 -3.917
C3 -0.596 -1.487 -2.360 -3.850 -0.726 -0.976
C4 1.386 -1.725 -1.034 6.728 -5.094 -4.275
N5 0.957 -1.455 0.144 -7.806 2.639 10.279
C6 1.250 -0.299 0.973 4.318 -3.034 -3.072
O7 2.358 0.174 0.835 0.312 1.242 -0.268
C8 0.484 0.054 2.145 -1.429 2.352 -0.672
N9 -0.260 -0.972 2.525 -5.393 -8.941 4.836
C10 -0.445 1.156 1.732 -0.119 -0.421 -0.385
C11 -1.722 1.039 1.169 14.209 19.316 2.531
C12 -2.144 2.271 0.791 0.894 4.696 -0.680
C13 -1.218 3.341 0.965 -0.507 0.569 -1.042
S14 0.223 2.693 1.670 -0.612 1.161 -0.404
H15 0.807 0.802 -3.220 -0.317 -1.149 1.981
H16 1.900 0.483 -2.060 11.807 1.365 1.827
H17 0.491 0.734 -1.403 -1.778 1.496 1.827
H18 -0.957 -1.049 -3.381 0.853 -0.736 1.739
H19 -1.151 -0.904 -1.555 -0.778 -1.269 -0.674
H20 -0.692 -2.624 -2.449 -0.900 1.387 0.607
H21 1.438 -2.906 -1.176 -0.040 1.793 0.502
H22 2.597 -1.420 -1.045 -3.141 -0.544 -0.343
H23 -0.105 -1.742 0.419 3.247 0.526 -0.974
H24 1.047 0.298 2.969 2.438 1.665 1.067
H25 0.220 -1.871 3.076 -1.059 3.387 -2.176
H26 -1.142 -0.828 3.143 2.254 0.349 -1.613
H27 -2.144 0.364 1.131 -12.731 -20.670 -1.191
H28 -3.030 2.649 0.362 -1.261 -0.661 -0.456
H29 -1.318 4.451 0.525 0.285 -2.875 1.421

## C[S@](=O)[C@H]1C=CCC[C@@H]1Br

Energy above the relaxed shape: 0.376 eV

atom x y z Fx Fy Fz
C1 0.239 1.224 2.721 0.000 0.018 -0.014
S2 0.382 -0.399 1.967 0.000 -0.013 0.002
O3 1.773 -0.506 1.467 0.004 0.005 0.007
C4 -0.751 -0.092 0.533 -0.019 0.034 0.026
C5 -0.391 1.116 -0.263 -0.008 -0.135 0.015
C6 0.167 1.051 -1.474 -1.229 -5.422 3.127
C7 0.474 -0.229 -2.185 -0.029 -0.056 0.083
C8 0.427 -1.431 -1.252 -0.015 -0.013 -0.052
C9 -0.749 -1.369 -0.296 -0.006 -0.023 -0.003
Br10 -2.442 -1.475 -1.291 -0.006 -0.001 -0.002
H11 0.696 1.956 2.060 -0.003 -0.008 0.006
H12 0.789 1.173 3.657 0.006 -0.005 0.007
H13 -0.807 1.455 2.915 -0.003 -0.001 0.000
H14 -1.719 0.029 1.026 0.009 -0.005 -0.002
H15 -0.618 2.083 0.167 0.003 0.006 -0.003
H16 0.349 1.864 -1.938 1.265 5.612 -3.211
H17 1.459 -0.165 -2.648 0.007 0.002 -0.007
H18 -0.244 -0.352 -3.001 0.002 -0.006 -0.003
H19 0.394 -2.360 -1.819 -0.005 0.001 0.017
H20 1.323 -1.438 -0.628 0.023 -0.001 0.010
H21 -0.780 -2.245 0.348 0.005 0.011 -0.004

## N#Cc1ccc(C[C@H](O)CC(=O)O)cc1

Energy above the relaxed shape: 1.872 eV

atom x y z Fx Fy Fz
N1 1.530 5.561 0.108 -1.705 -3.803 -0.673
C2 1.070 4.467 -0.097 2.884 6.091 1.084
C3 0.612 3.206 -0.353 -3.029 -3.338 -0.709
C4 -0.733 2.841 0.090 2.981 -2.392 -1.344
C5 -1.129 1.502 -0.178 -0.695 1.903 0.198
C6 -0.377 0.644 -0.985 -4.002 -1.580 2.006
C7 -0.932 -0.763 -1.231 7.663 1.549 0.511
C8 -0.105 -1.809 -0.476 -3.128 -0.615 1.809
O9 -0.689 -3.092 -0.885 0.980 1.383 0.079
C10 -0.425 -1.600 1.088 1.773 -1.204 -3.060
C11 0.261 -2.672 1.819 2.318 -2.310 3.829
O12 0.901 -3.669 1.452 -1.867 2.585 0.056
O13 0.196 -2.436 3.260 1.037 -2.065 -1.881
C14 0.791 1.050 -1.439 3.888 -0.881 -2.426
C15 1.316 2.274 -1.162 0.462 2.601 0.962
H16 -1.273 3.506 0.685 -0.909 0.820 0.706
H17 -2.119 1.185 0.153 0.302 0.028 0.021
H18 -0.728 -0.952 -2.211 -0.062 -0.686 -2.915
H19 -1.853 -0.855 -1.000 -6.336 -0.535 1.448
H20 0.954 -1.713 -0.630 0.481 -0.235 -0.303
H21 -0.150 -3.776 -0.481 0.121 -0.105 0.134
H22 -1.462 -1.687 1.253 -1.284 0.063 0.177
H23 -0.052 -0.636 1.337 0.215 0.714 0.752
H24 0.709 -3.231 3.655 -1.215 1.860 -1.011
H25 1.417 0.371 -2.070 -0.678 0.578 0.516
H26 2.273 2.625 -1.549 -0.197 -0.424 0.035

## C=C[C@H](O/C=C/Cl)c1ccccc1

Energy above the relaxed shape: 2.848 eV

atom x y z Fx Fy Fz
C1 2.620 -0.055 1.352 -0.003 -0.035 0.006
C2 1.670 -0.971 1.519 0.024 0.071 -0.054
C3 0.282 -0.893 0.949 -0.227 0.245 0.352
O4 0.065 -2.158 0.315 0.057 0.223 -0.054
C5 -1.215 -2.492 0.025 -0.068 -0.030 -0.011
C6 -2.304 -1.741 0.191 -0.002 -0.011 -0.027
Cl7 -3.855 -2.387 -0.218 0.021 0.014 0.004
C8 0.075 0.266 0.008 2.763 -5.415 -3.723
C9 -0.359 1.441 0.179 -3.902 0.600 14.501
C10 -0.595 2.558 -0.354 -0.310 5.130 -5.444
C11 -0.228 2.458 -1.691 -0.012 1.014 -1.297
C12 0.289 1.261 -2.178 0.028 0.036 -0.155
C13 0.445 0.170 -1.331 0.630 -1.211 -0.920
H14 3.589 -0.179 1.812 -0.027 0.010 -0.007
H15 2.455 0.833 0.757 0.003 0.008 0.001
H16 1.858 -1.856 2.116 -0.028 0.014 -0.014
H17 -0.432 -0.808 1.778 -0.013 0.083 -0.007
H18 -1.280 -3.493 -0.376 0.008 0.009 0.008
H19 -2.323 -0.727 0.548 0.008 0.026 0.029
H20 -0.735 1.539 1.531 0.901 -0.290 -3.194
H21 -1.000 3.484 0.032 0.045 -0.441 0.377
H22 -0.348 3.305 -2.351 0.047 -0.016 -0.192
H23 0.571 1.180 -3.218 -0.004 -0.006 0.025
H24 0.846 -0.761 -1.704 0.060 -0.027 -0.204